Bond dissociation enthalpies of NC(=O)CC=NCC1CC1, computed (gas phase, 298.15 K, ±0.02 eV)

bond,radicals formed,bond dissociation enthalpy (eV)
N-H,[NH]C(=O)CC=NCC1CC1 + [H],4.958
C-H,NC(=O)CC=NCC1[CH]C1 + [H],4.727
C-H,NC(=O)CC=NC[C]1CC1 + [H],4.664
C-N,[NH2] + O=[C]CC=NCC1CC1,4.373
C-H,NC(=O)C[C]=NCC1CC1 + [H],4.202
C-C,[CH2]C(N)=O + [CH]=NCC1CC1,3.829
C-C,[CH2]N=CCC(N)=O + [CH]1CC1,3.803
C-H,NC(=O)[CH]C=NCC1CC1 + [H],3.728
C-H,NC(=O)CC=N[CH]C1CC1 + [H],3.641
C-C,N[C]=O + [CH2]C=NCC1CC1,3.377
C-N,[N]=CCC(N)=O + [CH2]C1CC1,3.255